**Effects of one substituent (calculated, isolated molecules, 298.15 K, ±0.02 eV)**

**Bond dissociation enthalpy**

substituent: molecule, product, bond dissociation enthalpy (eV)
2-oxopropyl: C=CC(CC(C)=O)OC(=O)CC=O, [CH]=CC(CC(C)=O)OC(=O)CC=O + [H], 4.824
H: C=CCOC(=O)CC=O, [CH]=CCOC(=O)CC=O + [H], 4.832
dimethylamino: C=CC(OC(=O)CC=O)N(C)C, [CH]=CC(OC(=O)CC=O)N(C)C + [H], 4.851
4-aminophenyl: C=CC(OC(=O)CC=O)c1ccc(N)cc1, [CH]=CC(OC(=O)CC=O)c1ccc(N)cc1 + [H], 4.855
methylsulfonyl: C=CC(OC(=O)CC=O)S(C)(=O)=O, [CH]=CC(OC(=O)CC=O)S(C)(=O)=O + [H], 4.863

**Proton affinity**

substituent: molecule, product, proton affinity (eV)
methylsulfonyl: CC(C)(C)COC(=O)OCS(C)(=O)=O, CC(C)(C)COC(=[OH+])OCS(C)(=O)=O, 8.758
formyl: CC(C)(C)COC(=O)OCC=O, CC(C)(C)COC(=[OH+])OCC=O, 8.766
H: COC(=O)OCC(C)(C)C, COC(=[OH+])OCC(C)(C)C, 8.770
phenoxy: CC(C)(C)COC(=O)OCOc1ccccc1, CC(C)(C)COC(=[OH+])OCOc1ccccc1, 8.899
hydroxymethyl: CC(C)(C)COC(=O)OCCO, CC(C)(C)COC(=[OH+])OCCO, 9.131

fluoro: Fc1ccc(F)nc1, Fc1ccc(F)[nH+]c1, 8.894
methoxy: COc1ccc(F)cn1, COc1ccc(F)c[nH+]1, 9.414
hydroxymethyl: OCc1ccc(F)cn1, OCc1ccc(F)c[nH+]1, 9.627
tert-butyl: CC(C)(C)c1ccc(F)cn1, CC(C)(C)c1ccc(F)c[nH+]1, 9.691
dimethylamino: CN(C)c1ccc(F)cn1, CN(C)c1ccc(F)c[nH+]1, 9.851